Reaction enthalpies from bond strengths (calculated, gas phase, 298.15 K, bond dissociation enthalpies in kcal/mol, ±0.6 kcal/mol)

CC=Cc1cccc(NC(C)=O)c1 + chloromethane (CCl) → CC=CC + CC(=O)Nc1cccc(Cl)c1
Broken: C-C in CC=Cc1cccc(NC(C)=O)c1 116.8, C-Cl in chloromethane (CCl) 83.6
Formed: C-C in CC=CC 101.4, C-Cl in CC(=O)Nc1cccc(Cl)c1 96.7
ΔH = 200.4 - 198.1 = 2.3 kcal/mol

CCC=Cc1cccc(C(=O)O)c1 + water (O) → O=C(O)c1cccc(C=CCCO)c1 + hydrogen ([H][H])
Broken: C-H in CCC=Cc1cccc(C(=O)O)c1 101.7, O-H in water (O) 118.6
Formed: C-O in O=C(O)c1cccc(C=CCCO)c1 95.4, H-H in hydrogen ([H][H]) 104.1
ΔH = 220.3 - 199.5 = 20.8 kcal/mol

CCC=Cc1cccc(C(F)(F)F)c1 + hydrogen peroxide (OO) → methanol (CO) + OCC=Cc1cccc(C(F)(F)F)c1
Broken: C-C in CCC=Cc1cccc(C(F)(F)F)c1 70.9, O-O in hydrogen peroxide (OO) 50.1
Formed: C-O in methanol (CO) 91.8, C-O in OCC=Cc1cccc(C(F)(F)F)c1 74.8
ΔH = 121.0 - 166.6 = -45.6 kcal/mol